**Molecules in contact (computed, isolated molecules, best geometry found, against the relaxed molecules far apart, ±0.1 kcal/mol)**

pair: binding energy (kcal/mol) | closest contact
C=CCC(=O)S with CN (methylamine): 7.6 | H···N 1.95 Å
CC(C)CBS with CNC (dimethylamine): 5.8 | H···N 2.09 Å
C/C(O)=C/CCl with COC=O (methyl formate): 7.8 | H···O 1.89 Å
O=CCP with C1CO1 (ethylene oxide): 4.2 | O···H 2.50 Å
C#CCCCBr with c1ccncc1 (pyridine): 4.5 | H···H 2.52 Å
c1ccncc1 (pyridine) with O=c1cccc[nH]1 (2-pyridone): 11.0 | N···H 1.91 Å
O=CC/C=C/O with CO (methanol): 9.9 | H···O 1.96 Å
C=C(C)CF with C=O (formaldehyde): 4.2 | H···O 2.61 Å
C1=N[C@@H]1[C@@H]1CO1 with C1CCOC1 (tetrahydrofuran): 5.1 | H···O 2.37 Å
C[S@@](=O)CS with CC(=O)O (acetic acid): 11.9 | O···H 1.71 Å
C=NCC(=O)O with CSC (dimethyl sulfide): 6.7 | O···H 2.47 Å
C[C@@H](N)F with Cc1ccccc1 (toluene): 5.0 | F···H 2.46 Å